**Calculated bonds broken and formed (isolated molecules, 298.15 K, bond dissociation enthalpies in kJ/mol, ±2 kJ/mol)**

C=CCNC(=O)C(N)c1ccccc1 + ClCl -> NCl + C=CCNC(=O)C(Cl)c1ccccc1: ΔH 10.2 kJ/mol
  broken: N-C in C=CCNC(=O)C(N)c1ccccc1 309.1, Cl-Cl in ClCl 242.0
  formed: N-Cl in NCl 256.4, C-Cl in C=CCNC(=O)C(Cl)c1ccccc1 284.5

C=CCNC(=O)CN + N -> NCNC(=O)CN + C=C: ΔH 31.3 kJ/mol
  broken: C-C in C=CCNC(=O)CN 389.6, N-H in N 448.6
  formed: C-N in NCNC(=O)CN 344.8, C-H in C=C 462.1

CC#CC(N)C(=O)NCC1CCC1 + OO -> OC1CCC1 + CC#CC(N)C(=O)NCO: ΔH -234.9 kJ/mol
  broken: C-C in CC#CC(N)C(=O)NCC1CCC1 351.9, O-O in OO 209.5
  formed: C-O in OC1CCC1 408.9, C-O in CC#CC(N)C(=O)NCO 387.4

CC(=O)C(N)C(=O)NCC#N + C -> CC(=O)C(N)C(C)=O + N#CCN: ΔH 75.2 kJ/mol
  broken: C-N in CC(=O)C(N)C(=O)NCC#N 427.3, C-H in C 438.0
  formed: C-C in CC(=O)C(N)C(C)=O 360.5, N-H in N#CCN 429.6